Calculated bond strengths (gas phase, 298.15 K, ±0.5 kcal/mol)

NCc1nnnn1C(N)=O:

bond	radicals formed	bond dissociation enthalpy (kcal/mol)
C-N	amino radical, [NH2] + [CH2]c1nnnn1C(N)=O	77.3
C-H	N[CH]c1nnnn1C(N)=O + hydrogen atom, [H]	78.5
C-N	NCC1=NN=N[N]1 + N[C]=O	98.5
N-H	[NH]Cc1nnnn1C(N)=O + hydrogen atom, [H]	102.0
C-N	NCc1nnnn1[C]=O + amino radical, [NH2]	108.9
C-C	[CH2]N + NC(=O)n1[c]nnn1	109.4
N-H	[NH]C(=O)n1nnnc1CN + hydrogen atom, [H]	118.1

CN(C)c1ccnc(-c2ccccc2)c1:

bond	radicals formed	bond dissociation enthalpy (kcal/mol)
C-N	methyl radical, [CH3] + C[N]c1ccnc(-c2ccccc2)c1	74.7
C-H	[CH2]N(C)c1ccnc(-c2ccccc2)c1 + hydrogen atom, [H]	90.8
C-N	C[N]C + [c]1ccnc(-c2ccccc2)c1	97.1
C-H	CN(C)c1c[c]nc(-c2ccccc2)c1 + hydrogen atom, [H]	106.8
C-H	CN(C)c1[c]c(-c2ccccc2)ncc1 + hydrogen atom, [H]	110.5
C-H	CN(C)c1ccnc(-c2[c]cccc2)c1 + hydrogen atom, [H]	111.1
C-H	CN(C)c1ccnc(-c2c[c]ccc2)c1 + hydrogen atom, [H]	112.4
C-H	CN(C)c1[c]cnc(-c2ccccc2)c1 + hydrogen atom, [H]	112.4
C-H	CN(C)c1ccnc(-c2cc[c]cc2)c1 + hydrogen atom, [H]	112.8
C-C	CN(C)c1c[c]ncc1 + phenyl radical, [c]1ccccc1	114.0

CCc1cccc(C(C)=O)c1C:

bond	radicals formed	bond dissociation enthalpy (kcal/mol)
C-C	methyl radical, [CH3] + [CH2]c1cccc(C(C)=O)c1C	77.6
C-C	CCc1cccc([C]=O)c1C + methyl radical, [CH3]	81.6
C-H	C[CH]c1cccc(C(C)=O)c1C + hydrogen atom, [H]	87.9
C-H	[CH2]c1c(CC)cccc1C(C)=O + hydrogen atom, [H]	89.7
C-C	CCc1ccc[c]c1C + acetyl radical, C[C]=O	94.1
C-H	[CH2]C(=O)c1cccc(CC)c1C + hydrogen atom, [H]	95.6
C-C	CCc1[c]c(C(C)=O)ccc1 + methyl radical, [CH3]	98.2
C-C	ethyl radical, [CH2]C + CC(=O)c1ccc[c]c1C	100.2
C-H	[CH2]Cc1cccc(C(C)=O)c1C + hydrogen atom, [H]	101.3
C-H	CCc1cc[c]c(C(C)=O)c1C + hydrogen atom, [H]	111.2
C-H	CCc1[c]ccc(C(C)=O)c1C + hydrogen atom, [H]	112.2
C-H	CCc1c[c]cc(C(C)=O)c1C + hydrogen atom, [H]	112.9